Computed reaction enthalpies from bond strengths (isolated molecules, 298.15 K, bond dissociation enthalpies in kcal/mol, from a machine-learned potential, ±0.7 kcal/mol)

CS(=O)(=O)CC=Cc1cccc(C(=O)O)c1 + chlorine (ClCl) -> O=C(O)c1cccc(Cl)c1 + CS(=O)(=O)CC=CCl
Broken: C-C in CS(=O)(=O)CC=Cc1cccc(C(=O)O)c1 117.7, Cl-Cl in chlorine (ClCl) 57.8
Formed: C-Cl in O=C(O)c1cccc(Cl)c1 96.6, C-Cl in CS(=O)(=O)CC=CCl 96.0
ΔH = 175.5 - 192.6 = -17.1 kcal/mol